Computed conformers (gas phase, atoms numbered as in the SMILES, hydrogens last, from a machine-learned potential, ±0.1 kcal/mol)

OCO/C=C\CF:

conformer,shape,energy above the lowest (kcal/mol)
1,H8-O1-C2-O3 64°; O1-C2-O3-C4 66°; C2-O3-C4-C5 -174°; C4-C5-C6-F7 117°,0.00
2,H8-O1-C2-O3 66°; O1-C2-O3-C4 68°; C2-O3-C4-C5 176°; C4-C5-C6-F7 -120°,0.10
3,H8-O1-C2-O3 71°; O1-C2-O3-C4 -79°; C2-O3-C4-C5 151°; C4-C5-C6-F7 -128°,1.52
4,H8-O1-C2-O3 -74°; O1-C2-O3-C4 80°; C2-O3-C4-C5 -159°; C4-C5-C6-F7 -117°,1.79
5,H8-O1-C2-O3 65°; O1-C2-O3-C4 78°; C2-O3-C4-C5 -2°; C4-C5-C6-F7 81°,2.22

OCO/C=C\[SiH3]:

conformer,shape,energy above the lowest (kcal/mol)
1,H7-O1-C2-O3 -64°; O1-C2-O3-C4 -68°; C2-O3-C4-C5 174°,0.00
2,H7-O1-C2-O3 -73°; O1-C2-O3-C4 81°; C2-O3-C4-C5 -162°,1.78
3,H7-O1-C2-O3 -60°; O1-C2-O3-C4 -69°; C2-O3-C4-C5 10°,2.00
4,H7-O1-C2-O3 64°; O1-C2-O3-C4 176°; C2-O3-C4-C5 166°,2.98
5,H7-O1-C2-O3 -85°; O1-C2-O3-C4 79°; C2-O3-C4-C5 8°,2.98

OCO/C=C\c1ccc(F)cc1:

conformer,shape,energy above the lowest (kcal/mol)
1,H13-O1-C2-O3 64°; O1-C2-O3-C4 67°; C2-O3-C4-C5 -178°; C4-C5-C6-C7 -5°,0.00
2,H13-O1-C2-O3 72°; O1-C2-O3-C4 -79°; C2-O3-C4-C5 160°; C4-C5-C6-C7 1°,1.53
3,H13-O1-C2-O3 -72°; O1-C2-O3-C4 80°; C2-O3-C4-C5 -164°; C4-C5-C6-C7 1°,1.53